Distorted molecules, calculated positions (Å), relaxed positions (Å), forces (kcal/mol/Å, ±0.2) and work on the way back, half of force times distance (kcal/mol). Atoms in the order of the SMILES, hydrogens last

# C/N=C/C[S@](C)=O

atom	x (Å)	y (Å)	z (Å)	x0 (Å)	y0 (Å)	z0 (Å)	Fx (kcal/mol/Å)	Fy (kcal/mol/Å)	Fz (kcal/mol/Å)	work (kcal/mol)
C1	2.662	-0.248	0.006	2.547	-0.276	-0.052	-105.8	-126.0	-265.1	15.5
N2	1.160	-0.514	-0.613	1.201	-0.531	-0.532	21.0	-17.7	116.9	5.3
C3	0.360	-0.825	0.411	0.341	-0.863	0.341	-27.0	27.1	-190.8	6.4
C4	-1.122	-1.020	0.015	-1.076	-1.118	-0.043	73.4	-55.7	-89.1	7.0
S5	-2.096	0.294	0.493	-2.159	0.238	0.524	-58.3	-50.4	130.2	5.3
C6	-1.602	1.401	-0.611	-1.530	1.491	-0.595	91.6	155.1	2.6	10.3
O7	-1.670	0.527	2.004	-1.703	0.604	1.887	-9.4	4.6	-81.8	5.1
H8	2.733	0.650	-0.261	2.830	0.741	-0.322	28.2	168.2	-55.0	10.7
H9	3.271	-0.869	-0.616	3.237	-0.949	-0.557	14.1	-8.2	3.6	0.2
H10	2.758	-0.280	0.891	2.647	-0.400	1.030	20.4	-33.1	274.3	19.9
H11	0.538	-0.889	1.374	0.585	-0.937	1.403	34.6	-5.0	106.4	2.5
H12	-1.107	-1.279	-1.208	-1.185	-1.210	-1.122	-6.1	28.7	70.8	4.3
H13	-1.415	-1.965	0.407	-1.466	-2.006	0.452	-19.7	-10.7	19.0	1.1
H14	-1.766	1.130	-1.633	-1.828	1.239	-1.611	-18.9	-1.3	-8.9	0.4
H15	-0.425	1.675	-0.585	-0.448	1.553	-0.514	-55.4	-20.4	4.1	2.0
H16	-2.081	2.439	-0.194	-1.993	2.426	-0.288	17.5	-55.1	-37.3	2.9

Sum of the work: 99.0 kcal/mol. Energy above the relaxed shape: 95.2 kcal/mol

# N=C(CF)c1ccc([N+](=O)[O-])cc1

atom	x (Å)	y (Å)	z (Å)	x0 (Å)	y0 (Å)	z0 (Å)	Fx (kcal/mol/Å)	Fy (kcal/mol/Å)	Fz (kcal/mol/Å)	work (kcal/mol)
N1	0.882	1.508	-2.404	0.856	1.565	-2.394	0.6	-85.5	69.3	-2.1
C2	0.510	1.609	-1.181	0.401	1.632	-1.208	-54.3	-13.5	-6.8	2.9
C3	0.000	2.848	-0.466	0.082	2.940	-0.523	26.2	71.3	-52.1	5.8
F4	0.422	4.052	-1.311	0.359	3.992	-1.368	-26.8	-46.7	24.4	1.5
C5	0.201	0.422	-0.342	0.161	0.385	-0.439	61.3	-80.4	-160.2	8.0
C6	-0.252	0.492	0.851	-0.345	0.414	0.863	-23.9	-175.2	65.7	8.3
C7	-0.584	-0.800	1.651	-0.570	-0.767	1.561	167.5	11.9	-455.5	21.9
C8	-0.367	-1.913	0.943	-0.280	-1.965	0.936	3.3	-40.5	33.4	1.1
N9	-0.539	-3.246	1.729	-0.520	-3.219	1.665	175.7	62.7	-498.2	18.5
O10	-0.170	-4.187	1.129	-0.263	-4.265	1.089	26.6	-102.0	-44.2	3.6
O11	-0.892	-3.135	2.687	-0.965	-3.136	2.800	-208.7	36.6	557.3	39.1
C12	0.213	-2.063	-0.313	0.228	-2.029	-0.355	19.1	-66.0	-68.8	0.5
C13	0.435	-1.035	-1.113	0.446	-0.845	-1.039	-23.1	136.3	109.1	16.9
H14	0.884	2.368	-2.771	0.960	2.501	-2.780	3.8	98.5	-47.9	6.9
H15	-1.132	3.008	-0.249	-0.975	2.990	-0.257	53.2	-14.7	-6.8	4.3
H16	0.745	2.984	0.305	0.683	3.062	0.378	-18.1	3.0	25.2	1.6
H17	-0.515	1.299	1.293	-0.572	1.351	1.348	-29.6	123.6	68.1	5.9
H18	-0.875	-0.651	2.417	-0.961	-0.767	2.566	-153.6	55.0	401.8	33.3
H19	0.504	-3.068	-0.821	0.438	-2.989	-0.798	-21.4	34.7	40.9	2.5
H20	0.931	-0.876	-1.989	0.837	-0.850	-2.045	22.0	-9.1	-54.7	0.4

Sum of the work: 181.0 kcal/mol. Energy above the relaxed shape: 166.2 kcal/mol